Isomers, calculated (gas phase, 298.15 K, machine-learned potential, ±0.4 kcal/mol)

C11H14N6O5S2:

isomer: ΔH relative to the lowest isomer listed (kcal/mol)
Cc1cnoc1[C@@H](CO[C@@H](C#N)S[C@H](C)S(N)(=O)=O)c1nnon1: 0.0
Cc1cnoc1[C@@H](CO[C@H](C#N)S[C@@H](C)S(N)(=O)=O)c1nnon1: 1.2
Cc1cnoc1[C@@H](CO[C@@H](C#N)S[C@@H](C)S(N)(=O)=O)c1nnon1: 4.2
Cc1cnoc1[C@@H](CO[C@H](C#N)S[C@H](C)S(N)(=O)=O)c1nnon1: 5.1

C8H8O2:

O/C=C/C=C/c1ccco1: 0.0
C#CC/C=C/C=C/C(=O)O: 12.4

C13H12O3:

O=C(O)/C=C/C=C/C=C\Oc1ccccc1: 0.0
O=C(O)/C=C/C=C/C=C/Oc1ccccc1: 0.2
O=C(O)/C=C/C=C\C=C/Oc1ccccc1: 1.4
O=C(O)/C=C/C=C\C=C\Oc1ccccc1: 1.7

C3H3N3OS:

NC(=O)c1ncns1: 0.0
NC(=O)c1ncsn1: 3.1
NC(=O)c1nncs1: 15.4
NC(=O)c1cnns1: 24.2
O/N=C/c1ncsn1: 53.4